Computed effects of one substituent (gas phase, 298.15 K, ±0.5 kcal/mol)

Bond dissociation enthalpy

substituent: molecule; product; bond dissociation enthalpy (kcal/mol)
hydroxy: NN1CCN(O)CC1; NN1[CH]CN(O)CC1 + [H]; 93.7
mercapto: NN1CCN(S)CC1; NN1[CH]CN(S)CC1 + [H]; 93.9
nitro: NN1CCN([N+](=O)[O-])CC1; NN1[CH]CN([N+](=O)[O-])CC1 + [H]; 94.0
benzyl: NN1CCN(Cc2ccccc2)CC1; NN1[CH]CN(Cc2ccccc2)CC1 + [H]; 94.0
ethynyl: C#CN1CCN(N)CC1; C#CN1C[CH]N(N)CC1 + [H]; 94.0
methoxycarbonyl: COC(=O)N1CCN(N)CC1; COC(=O)N1C[CH]N(N)CC1 + [H]; 94.1
cyano: N#CN1CCN(N)CC1; N#CN1C[CH]N(N)CC1 + [H]; 94.1
dimethylamino: CN(C)N1CCN(N)CC1; CN(C)N1C[CH]N(N)CC1 + [H]; 94.1
fluoro: NN1CCN(F)CC1; NN1[CH]CN(F)CC1 + [H]; 94.1
vinyl: C=CN1CCN(N)CC1; C=CN1C[CH]N(N)CC1 + [H]; 94.1
formyl: NN1CCN(C=O)CC1; NN1[CH]CN(C=O)CC1 + [H]; 94.3
hydroxymethyl: NN1CCN(CO)CC1; NN1[CH]CN(CO)CC1 + [H]; 95.2

vinyl: C=CCCCCCOC(C)=O; C=C[CH]CCCCOC(C)=O + [H]; 85.2
ethynyl: C#CCCCCCOC(C)=O; C#C[CH]CCCCOC(C)=O + [H]; 88.9
acetyl: CC(=O)CCCCCOC(C)=O; CC(=O)[CH]CCCCOC(C)=O + [H]; 91.8
amino: CC(=O)OCCCCCN; CC(=O)OCCCC[CH]N + [H]; 92.0
dimethylamino: CC(=O)OCCCCCN(C)C; CC(=O)OCCCC[CH]N(C)C + [H]; 92.2
cyano: CC(=O)OCCCCCC#N; CC(=O)OCCCC[CH]C#N + [H]; 92.3
carboxy: CC(=O)OCCCCCC(=O)O; CC(=O)OCCCC[CH]C(=O)O + [H]; 94.1
methoxycarbonyl: COC(=O)CCCCCOC(C)=O; COC(=O)[CH]CCCCOC(C)=O + [H]; 94.2
nitro: CC(=O)OCCCCC[N+](=O)[O-]; CC(=O)OCCCC[CH][N+](=O)[O-] + [H]; 96.8
benzyl: CC(=O)OCCCCCCc1ccccc1; CC(=O)OCCCC[CH]Cc1ccccc1 + [H]; 97.9
methyl: CCCCCCOC(C)=O; C[CH]CCCCOC(C)=O + [H]; 98.7
fluoro: CC(=O)OCCCCCF; CC(=O)OCCCC[CH]F + [H]; 99.7

Proton affinity

substituent: molecule; product; proton affinity (kcal/mol)
trifluoromethoxy: O=CN(CO)COC(F)(F)F; OCN(C=[OH+])COC(F)(F)F; 199.2
trifluoromethyl: O=CN(CO)CC(F)(F)F; OCN(C=[OH+])CC(F)(F)F; 200.4
methylsulfonyl: CS(=O)(=O)CN(C=O)CO; CS(=O)(=O)CN(C=[OH+])CO; 203.0
difluoromethyl: O=CN(CO)CC(F)F; OCN(C=[OH+])CC(F)F; 204.5
ethynyl: C#CCN(C=O)CO; C#CCN(C=[OH+])CO; 207.1
H: CN(C=O)CO; CN(C=[OH+])CO; 208.9
2-furyl: O=CN(CO)Cc1ccco1; OCN(C=[OH+])Cc1ccco1; 211.5
methoxymethyl: COCCN(C=O)CO; COCCN(C=[OH+])CO; 215.7